Enthalpies of homolysis, calculated (gas phase, 298.15 K, from a machine-learned potential, ±2 kJ/mol)

NCS(=O)(=O)NCc1ccccc1

bond: radicals formed | enthalpy of homolysis (kJ/mol)
- C-N: amino radical, [NH2] + [CH2]S(=O)(=O)NCc1ccccc1 | 378
- C-S: [CH2]N + O=[S](=O)NCc1ccccc1 | 290
- N-S: NC[S](=O)=O + [NH]Cc1ccccc1 | 309
- C-N: [NH]S(=O)(=O)CN + benzyl radical, [CH2]c1ccccc1 | 322
- C-C: [CH2]NS(=O)(=O)CN + phenyl radical, [c]1ccccc1 | 414
- N-H: [NH]CS(=O)(=O)NCc1ccccc1 + hydrogen atom, [H] | 432
- C-H: N[CH]S(=O)(=O)NCc1ccccc1 + hydrogen atom, [H] | 385
- N-H: NCS(=O)(=O)[N]Cc1ccccc1 + hydrogen atom, [H] | 424
- C-H: NCS(=O)(=O)N[CH]c1ccccc1 + hydrogen atom, [H] | 356
- C-H: NCS(=O)(=O)NCc1[c]cccc1 + hydrogen atom, [H] | 472
- C-H: NCS(=O)(=O)NCc1c[c]ccc1 + hydrogen atom, [H] | 472
- C-H: NCS(=O)(=O)NCc1cc[c]cc1 + hydrogen atom, [H] | 473

NC(=O)c1ccc(F)nn1

- C-N: amino radical, [NH2] + O=[C]c1ccc(F)nn1 | 445
- C-C: N[C]=O + Fc1cc[c]nn1 | 428
- C-F: NC(=O)c1cc[c]nn1 + fluorine atom, [F] | 527
- N-H: [NH]C(=O)c1ccc(F)nn1 + hydrogen atom, [H] | 491
- C-H: NC(=O)c1[c]cc(F)nn1 + hydrogen atom, [H] | 482
- C-H: NC(=O)c1c[c]c(F)nn1 + hydrogen atom, [H] | 477

COc1ccc(CN=COC(C)=O)cc1

- C-O: methyl radical, [CH3] + CC(=O)OC=NCc1ccc([O])cc1 | 269
- C-O: methoxy radical, C[O] + CC(=O)OC=NCc1cc[c]cc1 | 426
- C-C: COc1cc[c]cc1 + [CH2]N=COC(C)=O | 383
- C-N: [CH2]c1ccc(OC)cc1 + CC(=O)OC=[N] | 285
- C-O: [CH]=NCc1ccc(OC)cc1 + CC([O])=O | 386
- C-O: COc1ccc(CN=C[O])cc1 + acetyl radical, C[C]=O | 343
- C-C: COc1ccc(CN=CO[C]=O)cc1 + methyl radical, [CH3] | 397
- C-H: [CH2]Oc1ccc(CN=COC(C)=O)cc1 + hydrogen atom, [H] | 408
- C-H: COc1[c]cc(CN=COC(C)=O)cc1 + hydrogen atom, [H] | 471
- C-H: COc1c[c]c(CN=COC(C)=O)cc1 + hydrogen atom, [H] | 471
- C-H: COc1ccc([CH]N=COC(C)=O)cc1 + hydrogen atom, [H] | 321
- C-H: COc1ccc(CN=[C]OC(C)=O)cc1 + hydrogen atom, [H] | 429
- C-H: [CH2]C(=O)OC=NCc1ccc(OC)cc1 + hydrogen atom, [H] | 411

CC(C)COC(=O)C(O)C(C)C

- C-C: methyl radical, [CH3] + C[CH]COC(=O)C(O)C(C)C | 373
- C-C: isopropyl radical, C[CH]C + [CH2]OC(=O)C(O)C(C)C | 375
- C-O: [CH2]C(C)C + CC(C)C(O)C([O])=O | 391
- C-O: CC(C)C[O] + CC(C)C(O)[C]=O | 428
- C-C: CC(C)CO[C]=O + CC(C)[CH]O | 383
- C-O: CC(C)[CH]C(=O)OCC(C)C + hydroxyl radical, [OH] | 384
- C-C: CC(C)COC(=O)[CH]O + isopropyl radical, C[CH]C | 316
- C-C: C[CH]C(O)C(=O)OCC(C)C + methyl radical, [CH3] | 377
- C-H: [CH2]C(C)COC(=O)C(O)C(C)C + hydrogen atom, [H] | 429
- C-H: C[C](C)COC(=O)C(O)C(C)C + hydrogen atom, [H] | 409
- C-H: CC(C)[CH]OC(=O)C(O)C(C)C + hydrogen atom, [H] | 415
- C-H: CC(C)COC(=O)[C](O)C(C)C + hydrogen atom, [H] | 352
- O-H: CC(C)COC(=O)C([O])C(C)C + hydrogen atom, [H] | 462
- C-H: C[C](C)C(O)C(=O)OCC(C)C + hydrogen atom, [H] | 411
- C-H: [CH2]C(C)C(O)C(=O)OCC(C)C + hydrogen atom, [H] | 427